Computed effects of one substituent (isolated molecules, 298.15 K, ±0.03 eV)

Addition of bromine to the C=C bond with BrBr:

substituent: molecule | product | reaction enthalpy (eV)
- dimethylphosphino: CP(C)C1CCC=C1c1ccc(F)cc1 | CP(C)C1CCC(Br)C1(Br)c1ccc(F)cc1 | -0.953
- H: Fc1ccc(C2=CCCC2)cc1 | Fc1ccc(C2(Br)CCCC2Br)cc1 | -1.075
- hydroxy: OC1CCC=C1c1ccc(F)cc1 | OC1CCC(Br)C1(Br)c1ccc(F)cc1 | -1.082
- hydroxymethyl: OCC1CCC=C1c1ccc(F)cc1 | OCC1CCC(Br)C1(Br)c1ccc(F)cc1 | -0.995
- bromo: Fc1ccc(C2=CCCC2Br)cc1 | Fc1ccc(C2(Br)C(Br)CCC2Br)cc1 | -0.896
- carboxy: O=C(O)C1CCC=C1c1ccc(F)cc1 | O=C(O)C1CCC(Br)C1(Br)c1ccc(F)cc1 | -0.958

Bond dissociation enthalpy:

substituent: molecule | product | bond dissociation enthalpy (eV)
- dimethylamino: CN(C)c1ccc2nc([N+](=O)[O-])[nH]c2c1 | CN(C)c1c[c]c2nc([N+](=O)[O-])[nH]c2c1 + [H] | 4.977
- acetoxy: CC(=O)Oc1ccc2nc([N+](=O)[O-])[nH]c2c1 | CC(=O)Oc1c[c]c2nc([N+](=O)[O-])[nH]c2c1 + [H] | 5.012
- vinyl: C=Cc1ccc2nc([N+](=O)[O-])[nH]c2c1 | C=Cc1c[c]c2nc([N+](=O)[O-])[nH]c2c1 + [H] | 4.994
- mercapto: O=[N+]([O-])c1nc2ccc(S)cc2[nH]1 | O=[N+]([O-])c1nc2[c]cc(S)cc2[nH]1 + [H] | 4.998
- amino: Nc1ccc2nc([N+](=O)[O-])[nH]c2c1 | Nc1c[c]c2nc([N+](=O)[O-])[nH]c2c1 + [H] | 4.992
- trifluoromethyl: O=[N+]([O-])c1nc2ccc(C(F)(F)F)cc2[nH]1 | O=[N+]([O-])c1nc2[c]cc(C(F)(F)F)cc2[nH]1 + [H] | 5.026
- acetyl: CC(=O)c1ccc2nc([N+](=O)[O-])[nH]c2c1 | CC(=O)c1c[c]c2nc([N+](=O)[O-])[nH]c2c1 + [H] | 5.007
- methyl: Cc1ccc2nc([N+](=O)[O-])[nH]c2c1 | Cc1c[c]c2nc([N+](=O)[O-])[nH]c2c1 + [H] | 4.990
- methylsulfonyl: CS(=O)(=O)c1ccc2nc([N+](=O)[O-])[nH]c2c1 | CS(=O)(=O)c1c[c]c2nc([N+](=O)[O-])[nH]c2c1 + [H] | 5.021
- hydroxy: O=[N+]([O-])c1nc2ccc(O)cc2[nH]1 | O=[N+]([O-])c1nc2[c]cc(O)cc2[nH]1 + [H] | 5.002
- ethyl: CCc1ccc2nc([N+](=O)[O-])[nH]c2c1 | CCc1c[c]c2nc([N+](=O)[O-])[nH]c2c1 + [H] | 4.990
- carbamoyl: NC(=O)c1ccc2nc([N+](=O)[O-])[nH]c2c1 | NC(=O)c1c[c]c2nc([N+](=O)[O-])[nH]c2c1 + [H] | 5.008
- formyl: O=Cc1ccc2nc([N+](=O)[O-])[nH]c2c1 | O=Cc1c[c]c2nc([N+](=O)[O-])[nH]c2c1 + [H] | 5.015
- cyano: N#Cc1ccc2nc([N+](=O)[O-])[nH]c2c1 | N#Cc1c[c]c2nc([N+](=O)[O-])[nH]c2c1 + [H] | 5.030
- ethynyl: C#Cc1ccc2nc([N+](=O)[O-])[nH]c2c1 | C#Cc1c[c]c2nc([N+](=O)[O-])[nH]c2c1 + [H] | 5.009
- hydroxymethyl: O=[N+]([O-])c1nc2ccc(CO)cc2[nH]1 | O=[N+]([O-])c1nc2[c]cc(CO)cc2[nH]1 + [H] | 4.996
- acetamido: CC(=O)Nc1ccc2nc([N+](=O)[O-])[nH]c2c1 | CC(=O)Nc1c[c]c2nc([N+](=O)[O-])[nH]c2c1 + [H] | 5.003
- bromo: O=[N+]([O-])c1nc2ccc(Br)cc2[nH]1 | O=[N+]([O-])c1nc2[c]cc(Br)cc2[nH]1 + [H] | 5.008
- aminomethyl: NCc1ccc2nc([N+](=O)[O-])[nH]c2c1 | NCc1c[c]c2nc([N+](=O)[O-])[nH]c2c1 + [H] | 4.992
- cyclopropyl: O=[N+]([O-])c1nc2ccc(C3CC3)cc2[nH]1 | O=[N+]([O-])c1nc2[c]cc(C3CC3)cc2[nH]1 + [H] | 4.989
- fluoro: O=[N+]([O-])c1nc2ccc(F)cc2[nH]1 | O=[N+]([O-])c1nc2[c]cc(F)cc2[nH]1 + [H] | 5.016
- methylthio: CSc1ccc2nc([N+](=O)[O-])[nH]c2c1 | CSc1c[c]c2nc([N+](=O)[O-])[nH]c2c1 + [H] | 4.990
- H: O=[N+]([O-])c1nc2ccccc2[nH]1 | O=[N+]([O-])c1nc2[c]cccc2[nH]1 + [H] | 4.999
- tert-butyl: CC(C)(C)c1ccc2nc([N+](=O)[O-])[nH]c2c1 | CC(C)(C)c1c[c]c2nc([N+](=O)[O-])[nH]c2c1 + [H] | 4.983
- methoxy: COc1ccc2nc([N+](=O)[O-])[nH]c2c1 | COc1c[c]c2nc([N+](=O)[O-])[nH]c2c1 + [H] | 4.998
- phenyl: O=[N+]([O-])c1nc2ccc(-c3ccccc3)cc2[nH]1 | O=[N+]([O-])c1nc2[c]cc(-c3ccccc3)cc2[nH]1 + [H] | 4.995
- chloro: O=[N+]([O-])c1nc2ccc(Cl)cc2[nH]1 | O=[N+]([O-])c1nc2[c]cc(Cl)cc2[nH]1 + [H] | 5.011
- isopropyl: CC(C)c1ccc2nc([N+](=O)[O-])[nH]c2c1 | CC(C)c1c[c]c2nc([N+](=O)[O-])[nH]c2c1 + [H] | 4.986
- carboxy: O=C(O)c1ccc2nc([N+](=O)[O-])[nH]c2c1 | O=C(O)c1c[c]c2nc([N+](=O)[O-])[nH]c2c1 + [H] | 5.014
- nitro: O=[N+]([O-])c1ccc2nc([N+](=O)[O-])[nH]c2c1 | O=[N+]([O-])c1c[c]c2nc([N+](=O)[O-])[nH]c2c1 + [H] | 5.033
- methoxycarbonyl: COC(=O)c1ccc2nc([N+](=O)[O-])[nH]c2c1 | COC(=O)c1c[c]c2nc([N+](=O)[O-])[nH]c2c1 + [H] | 5.009

Exchange of chlorine for hydroxyl with O:

substituent: molecule | product | reaction enthalpy (eV)
- bromo: FC(F)(F)C(Cl)CCBr | OC(CCBr)C(F)(F)F + Cl | 0.076
- 4-methylphenyl: Cc1ccc(CCC(Cl)C(F)(F)F)cc1 | Cc1ccc(CCC(O)C(F)(F)F)cc1 + Cl | 0.182
- phenoxy: FC(F)(F)C(Cl)CCOc1ccccc1 | OC(CCOc1ccccc1)C(F)(F)F + Cl | 0.089
- acetoxy: CC(=O)OCCC(Cl)C(F)(F)F | CC(=O)OCCC(O)C(F)(F)F + Cl | 0.088
- H: CCC(Cl)C(F)(F)F | CCC(O)C(F)(F)F + Cl | 0.098
- acetyl: CC(=O)CCC(Cl)C(F)(F)F | CC(=O)CCC(O)C(F)(F)F + Cl | 0.084